# Computed reaction enthalpies from bond strengths (gas phase, 298.15 K, bond dissociation enthalpies in kJ/mol, ±2 kJ/mol)

CC(C)c1cc(=O)[nH]c(=O)[nH]1 + Br → CC(Br)c1cc(=O)[nH]c(=O)[nH]1 + C; broken C-C in CC(C)c1cc(=O)[nH]c(=O)[nH]1 320.1, Br-H in Br 364.7; formed C-Br in CC(Br)c1cc(=O)[nH]c(=O)[nH]1 237.3, C-H in C 438.0; ΔH 684.8 - 675.3 = 9.5 kJ/mol